**Computed geometry (isolated molecules, Å, at the energy minimum)**

C[Si](C)(C)[C@H]1CC[C@@H]1C(=O)c1ccccc1, C14H20OSi

Rotational constants (GHz): 0.777, 0.307, 0.245

36
C[Si](C)(C)[C@H]1CC[C@@H]1C(=O)c1ccccc1
C 1.266 0.913 2.130
Si 1.740 1.301 0.361
C 1.849 3.153 0.143
C 3.404 0.524 0.007
C 0.454 0.665 -0.850
C 0.916 0.730 -2.337
C 1.197 -0.786 -2.294
C 0.345 -0.895 -1.017
C -1.088 -1.279 -1.305
O -1.484 -1.448 -2.442
C -2.039 -1.391 -0.154
C -1.650 -1.139 1.161
C -2.569 -1.249 2.199
C -3.881 -1.618 1.928
C -4.276 -1.873 0.616
C -3.361 -1.758 -0.419
H 1.312 -0.157 2.341
H 0.261 1.265 2.368
H 1.961 1.407 2.813
H 2.621 3.578 0.785
H 0.902 3.634 0.395
H 2.091 3.416 -0.888
H 4.156 0.922 0.691
H 3.739 0.730 -1.010
H 3.378 -0.559 0.140
H -0.500 1.159 -0.643
H 0.095 0.967 -3.010
H 1.759 1.382 -2.567
H 0.848 -1.372 -3.139
H 2.243 -1.005 -2.091
H 0.740 -1.504 -0.202
H -0.634 -0.848 1.381
H -2.259 -1.049 3.215
H -4.595 -1.708 2.735
H -5.296 -2.160 0.405
H -3.646 -1.947 -1.444

C=C[C@H](S/C=C/C=O)[S@](C)=O, C7H10O2S2

Rotational constants (GHz): 1.270, 0.460, 0.439

21
C=C[C@H](S/C=C/C=O)[S@](C)=O
C 0.283 1.734 -1.972
C -0.843 1.108 -1.630
C -0.950 -0.312 -1.162
S -1.401 -0.415 0.590
C -0.138 0.511 1.344
C -0.111 0.755 2.663
C 0.996 1.530 3.219
O 1.101 1.822 4.391
S 0.536 -1.289 -1.624
C -0.070 -2.889 -1.098
O 1.626 -0.924 -0.687
H 1.250 1.250 -1.941
H 0.251 2.767 -2.287
H -1.784 1.643 -1.645
H -1.780 -0.808 -1.673
H 0.650 0.868 0.693
H -0.874 0.402 3.345
H 1.758 1.847 2.484
H 0.743 -3.586 -1.284
H -0.940 -3.164 -1.691
H -0.304 -2.850 -0.036